## Reaction thermochemistry, calculated (isolated molecules, 298.15 K, ±3 kJ/mol)

reaction	type	reaction enthalpy (kJ/mol)
CCC1CCN(S)CC1 + ClCl ⇌ CCC1CCN(S)C(Cl)C1 + Cl	chlorination of a saturated carbon	-136.3
CCC1CCN(S)CC1 + ClCl ⇌ CC(Cl)C1CCN(S)CC1 + Cl	chlorination of a saturated carbon	-130.6
CCN1CCC(S)CC1 + ClCl ⇌ CCN1CCC(S)CC1Cl + Cl	chlorination of a saturated carbon	-126.5
CCN1CCC(S)CC1 + ClCl ⇌ CC(Cl)N1CCC(S)CC1 + Cl	chlorination of a saturated carbon	-151.5
CN(C)C1CCNCC1 + ClCl ⇌ CN(C)C1CCNC(Cl)C1 + Cl	chlorination of a saturated carbon	-153.8
CN(C)C1CCNCC1 + ClCl ⇌ CN(C)C1CCNCC1Cl + Cl	chlorination of a saturated carbon	-129.8
CN1CCC(C#N)CC1 + ClCl ⇌ CN1CCC(C#N)CC1Cl + Cl	chlorination of a saturated carbon	-150.3
CN1CCC(C#N)CC1 + C ⇌ C#N + CC1CCN(C)CC1	exchange of groups with methane	38.8
CN1CCC(CN)CC1 + C ⇌ CC1CCN(C)CC1 + CN	exchange of groups with methane	17.4
CN1CCC(CN)CC1 + ClCl ⇌ NCC1CCN(CCl)CC1 + Cl	chlorination of a saturated carbon	-144.2
CN1CCC(CO)CC1 ⇌ C=C1CCN(C)CC1 + O	loss of water	29.3
CN1CCC(CO)CC1 ⇌ CN1CCC(C=O)CC1 + [H][H]	loss of hydrogen from the alcohol	71.4